# Bond dissociation enthalpy by substituent, calculated (isolated molecules, 298.15 K, ±2 kJ/mol)

substituent	molecule	product	bond dissociation enthalpy (kJ/mol)
4-methylphenyl	COP(=O)(Cc1ccc(C)cc1)OC	[CH2]OP(=O)(Cc1ccc(C)cc1)OC + [H]	416
dimethylphosphino	COP(=O)(CP(C)C)OC	[CH2]OP(=O)(CP(C)C)OC + [H]	418
carbamoyl	COP(=O)(CC(N)=O)OC	[CH2]OP(=O)(CC(N)=O)OC + [H]	422
trimethylsilyl	COP(=O)(C[Si](C)(C)C)OC	[CH2]OP(=O)(C[Si](C)(C)C)OC + [H]	413
difluoromethyl	COP(=O)(CC(F)F)OC	[CH2]OP(=O)(CC(F)F)OC + [H]	417
dimethylamino	COP(=O)(CN(C)C)OC	[CH2]OP(=O)(CN(C)C)OC + [H]	417
acetyl	COP(=O)(CC(C)=O)OC	[CH2]OP(=O)(CC(C)=O)OC + [H]	419
hydroxymethyl	COP(=O)(CCO)OC	[CH2]OP(=O)(CCO)OC + [H]	419
2-furyl	COP(=O)(Cc1ccco1)OC	[CH2]OP(=O)(Cc1ccco1)OC + [H]	418
trifluoromethyl	COP(=O)(CC(F)(F)F)OC	[CH2]OP(=O)(CC(F)(F)F)OC + [H]	419
fluoro	COP(=O)(CF)OC	[CH2]OP(=O)(CF)OC + [H]	418
formyl	COP(=O)(CC=O)OC	[CH2]OP(=O)(CC=O)OC + [H]	417